**Calculated molecules in contact (isolated molecules, best geometry found, against the relaxed molecules far apart, ±0.1 kcal/mol)**

pair: interaction energy (kcal/mol) | closest contact
O=C(O)C(Cl)Cl with CC(N)=O: -12.3 | H···O 1.65 Å

17
O=C(O)C(Cl)Cl and CC(N)=O, interaction energy -12.3 kcal/mol
O -2.679 1.679 -0.338
C -1.619 1.885 0.189
O -0.611 1.037 0.283
C -1.318 3.228 0.841
Cl 0.054 4.006 0.041
Cl -1.021 3.023 2.571
H -0.815 0.163 -0.154
H -2.180 3.871 0.723
C 1.094 -3.127 -0.857
C 0.650 -1.739 -0.490
N 1.574 -0.943 0.083
O -0.506 -1.370 -0.688
H 0.763 -3.810 -0.077
H 0.612 -3.414 -1.785
H 2.174 -3.206 -0.958
H 2.509 -1.266 0.236
H 1.318 -0.016 0.380